Acidities (calculated, gas phase, 298.15 K, from a machine-learned potential, ±0.4 kcal/mol)

N#CC(F)Cl:

ion formed	atom	deprotonation enthalpy (kcal/mol)
N#C[C-](F)Cl	C	355.7

O=CC(F)Cl:

ion formed	atom	deprotonation enthalpy (kcal/mol)
O=C[C-](F)Cl	C	355.1

O=[N+]([O-])C(F)Cl:

ion formed	atom	deprotonation enthalpy (kcal/mol)
O=[N+]([O-])[C-](F)Cl	C	348.4

OB(O)C(F)Cl:

ion formed	atom	deprotonation enthalpy (kcal/mol)
[O-]B(O)C(F)Cl	O	346.4

C#CC(C)(N)C#N:

ion formed	atom	deprotonation enthalpy (kcal/mol)
[C-]#CC(C)(N)C#N	C	364.5
C#CC(C)([NH-])C#N	N	371.0

C#CC(N)(C#N)CC:

ion formed	atom	deprotonation enthalpy (kcal/mol)
[C-]#CC(N)(C#N)CC	C	363.8
C#CC([NH-])(C#N)CC	N	370.8

C#CC(N)(C#N)Cc1ccncc1:

ion formed	atom	deprotonation enthalpy (kcal/mol)
[C-]#CC(N)(C#N)Cc1ccncc1	C	358.6
C#CC([NH-])(C#N)Cc1ccncc1	N	363.5

C#CCC(C)(N)C#N:

ion formed	atom	deprotonation enthalpy (kcal/mol)
[C-]#CCC(C)(N)C#N	C	366.4
C#CCC(C)([NH-])C#N	N	373.4

C#CCC(N)(C#N)C1CC1:

ion formed	atom	deprotonation enthalpy (kcal/mol)
[C-]#CCC(N)(C#N)C1CC1	C	367.8
C#CCC([NH-])(C#N)C1CC1	N	370.2

C#CCC(N)(C#N)COC:

ion formed	atom	deprotonation enthalpy (kcal/mol)
[C-]#CCC(N)(C#N)COC	C	365.1
C#CCC([NH-])(C#N)COC	N	370.6